# Effects of one substituent (calculated, gas phase, 298.15 K, machine-learned potential, ±0.02 eV)

## Bond dissociation enthalpy

substituent	molecule	product	bond dissociation enthalpy (eV)
acetyl	CC(=O)CC#CCC(N)=O	CC(=O)[CH]C#CCC(N)=O + [H]	3.631
hydroxy	NC(=O)CC#CCO	NC(=O)CC#C[CH]O + [H]	3.631
ethyl	CCCC#CCC(N)=O	CC[CH]C#CCC(N)=O + [H]	3.869
H	CC#CCC(N)=O	[CH2]C#CCC(N)=O + [H]	3.956
trifluoromethyl	NC(=O)CC#CCC(F)(F)F	NC(=O)CC#C[CH]C(F)(F)F + [H]	3.965

substituent	molecule	product	bond dissociation enthalpy (eV)
H	COC(=N)C[N+](=O)[O-]	COC(=N)[CH][N+](=O)[O-] + [H]	4.071
dimethylamino	CN(C)COC(=N)C[N+](=O)[O-]	CN(C)COC(=N)[CH][N+](=O)[O-] + [H]	4.074
2-thienyl	N=C(C[N+](=O)[O-])OCc1cccs1	N=C([CH][N+](=O)[O-])OCc1cccs1 + [H]	4.077
fluoromethyl	N=C(C[N+](=O)[O-])OCCF	N=C([CH][N+](=O)[O-])OCCF + [H]	4.077
formyl	N=C(C[N+](=O)[O-])OCC=O	N=C([CH][N+](=O)[O-])OCC=O + [H]	4.086

## Proton affinity

substituent	molecule	product	proton affinity (eV)
methylsulfonyl	CC(=O)COC(=O)NCS(C)(=O)=O	CC(=O)COC(=[OH+])NCS(C)(=O)=O	8.994
carboxy	CC(=O)COC(=O)NCC(=O)O	CC(=O)COC(=[OH+])NCC(=O)O	9.193
vinyl	C=CCNC(=O)OCC(C)=O	C=CCNC(=[OH+])OCC(C)=O	9.281
methoxycarbonyl	COC(=O)CNC(=O)OCC(C)=O	COC(=O)CNC(=[OH+])OCC(C)=O	9.394
acetoxy	CC(=O)COC(=O)NCOC(C)=O	CC(=O)COC(=[OH+])NCOC(C)=O	9.429